Conformers, computed (isolated molecules, atoms numbered as in the SMILES, hydrogens last, machine-learned potential, ±0.4 kJ/mol):

CC(C)(C)CC(=N)c1ccc(N)cc1

| conformer | shape | relative energy (kJ/mol) |
| --- | --- | --- |
| 1 | C1-C2-C5-C6 180°; C2-C5-C6-N7 88°; C5-C6-C8-C9 -13°; C10-C11-N12-H29 -25° | 0.00 |
| 2 | C1-C2-C5-C6 179°; C2-C5-C6-N7 -89°; C5-C6-C8-C9 16°; C10-C11-N12-H29 -157° | 0.18 |
| 3 | C1-C2-C5-C6 -176°; C2-C5-C6-N7 98°; C5-C6-C8-C9 -38°; C10-C11-N12-H29 157° | 2.69 |
| 4 | C1-C2-C5-C6 -173°; C2-C5-C6-N7 101°; C5-C6-C8-C9 -39°; C10-C11-N12-H29 26° | 2.77 |

CC(C)C(=N)CCC#N

| conformer | shape | relative energy (kJ/mol) |
| --- | --- | --- |
| 1 | C1-C2-C4-N5 132°; C2-C4-C6-C7 -170°; C4-C6-C7-C8 180° | 0.00 |
| 2 | C1-C2-C4-N5 104°; C2-C4-C6-C7 157°; C4-C6-C7-C8 -70° | 0.41 |
| 3 | C1-C2-C4-N5 -61°; C2-C4-C6-C7 -180°; C4-C6-C7-C8 180° | 1.01 |
| 4 | C1-C2-C4-N5 128°; C2-C4-C6-C7 -152°; C4-C6-C7-C8 68° | 1.82 |
| 5 | C1-C2-C4-N5 -126°; C2-C4-C6-C7 149°; C4-C6-C7-C8 -67° | 1.87 |

CC(C)C(=N)CCF

| conformer | shape | relative energy (kJ/mol) |
| --- | --- | --- |
| 1 | C1-C2-C4-N5 102°; C2-C4-C6-C7 169°; C4-C6-C7-F8 -179° | 0.00 |
| 2 | C1-C2-C4-N5 -62°; C2-C4-C6-C7 180°; C4-C6-C7-F8 180° | 1.67 |
| 3 | C1-C2-C4-N5 -118°; C2-C4-C6-C7 124°; C4-C6-C7-F8 -67° | 2.50 |
| 4 | C1-C2-C4-N5 -68°; C2-C4-C6-C7 75°; C4-C6-C7-F8 -176° | 7.16 |
| 5 | C1-C2-C4-N5 -84°; C2-C4-C6-C7 -79°; C4-C6-C7-F8 74° | 8.20 |